# Enthalpies of isomers (calculated, isolated molecules, 298.15 K)

## C10H11N (±0.02 eV)

isomer: ΔH relative to the lowest isomer listed (eV)
CCc1cccc2cc[nH]c12: 0.000
C=C(/C=C\N)c1ccccc1: 1.110
Nc1ccc([C@@H]2C=CC2)cc1: 1.677

## C12H22S (±0.01 eV)

CC(C)[C@@H]1CC[C@H]2CCCS[C@@H]2C1: 0.000
CC(C)[C@@H]1CC[C@@H]2CCCS[C@H]2C1: 0.030
CC(C)[C@@H]1CC[C@H]2CCCS[C@H]2C1: 0.069
CC(C)[C@@H]1CC[C@@H]2CCCS[C@@H]2C1: 0.092

## C8H7NO3S (±0.01 eV)

O=C1NC(=O)[C@@H](c2cccs2)[C@@H]1O: 0.000
O=C1NC(=O)[C@@H](c2cccs2)[C@H]1O: 0.074

## C6H12O3S (±0.02 eV)

CS(=O)(=O)OC1CCCC1: 0.000
CS(=O)(=O)[C@@H]1CC[C@H](O)C1: 0.033
CS(=O)(=O)[C@@H]1C[C@H]1CCO: 1.000